## Reaction thermochemistry (computed, isolated molecules, 298.15 K, ±0.4 to 1 kcal/mol)

reaction: ΔH (kcal/mol)
- CC(=O)ON1CCOC(C(F)(F)F)C1 + ClCl (chlorine) = O=C(CCl)ON1CCOC(C(F)(F)F)C1 + Cl (hydrogen chloride): -22.3
- Cc1cncc(C)c1O + ClCl (chlorine) = Cc1cncc(CCl)c1O + Cl (hydrogen chloride): -28.0
- Clc1ccc(C2CCC(Br)CC2)cc1 + O[N+](=O)[O-] (nitric acid) = O=[N+]([O-])c1cc(C2CCC(Br)CC2)ccc1Cl + O (water): -23.8
- CN(CC(N)=O)C(=O)CO + O (water) = CNCC(N)=O + O=C(O)CO: 7.3
- CC#CC(C)Cl = C=CC#CC + Cl (hydrogen chloride): 12.4
- O=CCNS(=O)(=O)c1cccc(C=O)c1 + [H][H] (hydrogen) = O=CCNS(=O)(=O)c1cccc(CO)c1: -15.0
- C#Cc1cccc(NCc2ccccc2)c1 + O[N+](=O)[O-] (nitric acid) = C#Cc1cc(NCc2ccccc2)cc([N+](=O)[O-])c1 + O (water): -30.5
- C=CCNC(=O)c1cccc(S)c1 + O (water) = CC(O)CNC(=O)c1cccc(S)c1: -14.4
- NCCOC(=O)NCC(N)=O + C (methane) = CCNC(=O)OCCN + NC=O (formamide): 8.8
- NCc1cncc(CO)c1 + ClCl (chlorine) = NC(Cl)c1cncc(CO)c1 + Cl (hydrogen chloride): -33.8
- Cn1cccc1 + O[N+](=O)[O-] (nitric acid) = Cn1ccc([N+](=O)[O-])c1 + O (water): -31.7